# Vibrations, computed (isolated molecules, harmonic)

## C=C[C@@H](CF)O/C=C\CF, C7H10F2O

Harmonic vibrations (cm^-1): 12, 38, 72, 75, 101, 152, 217, 254, 290, 309, 397, 476, 519, 558, 644, 701, 757, 896, 944, 952, 962, 986, 1019, 1031, 1055, 1078, 1142, 1146, 1172, 1188, 1270, 1287, 1293, 1302, 1319, 1365, 1393, 1437, 1460, 1467, 1505, 1521, 1694, 1724, 3032, 3064, 3070, 3126, 3137, 3145, 3164, 3169, 3210, 3242
Zero-point energy: 4.373 eV
Entropy at 298.15 K (vibrations below 60 cm^-1 counted as 60): 444.8 J/(mol K)
Rotational constants (GHz): 1.749, 0.652, 0.528

## C=C[C@@H](CF)O/C=C/CN, C7H12FNO

Harmonic vibrations (cm^-1): 46, 54, 71, 114, 125, 151, 213, 233, 252, 304, 348, 369, 453, 485, 532, 644, 690, 808, 852, 874, 901, 950, 954, 964, 1019, 1072, 1078, 1095, 1100, 1144, 1171, 1181, 1239, 1282, 1297, 1315, 1316, 1360, 1369, 1390, 1396, 1432, 1462, 1497, 1504, 1665, 1692, 1702, 3036, 3045, 3065, 3088, 3127, 3142, 3164, 3186, 3189, 3238, 3495, 3579
Zero-point energy: 5.054 eV
Entropy at 298.15 K (vibrations below 60 cm^-1 counted as 60): 447.9 J/(mol K)
Rotational constants (GHz): 2.055, 0.653, 0.535